# Calculated conformers of CCOc1ncn[nH]1 (gas phase, atoms numbered as in the SMILES, hydrogens last, ±0.1 kcal/mol)

conformer	shape	ΔE (kcal/mol)
1	C1-C2-O3-C4 -180°; C2-O3-C4-N5 -1°	0.00
2	C1-C2-O3-C4 -80°; C2-O3-C4-N5 -3°	0.12
3	C1-C2-O3-C4 180°; C2-O3-C4-N5 -180°	4.74
4	C1-C2-O3-C4 -77°; C2-O3-C4-N5 174°	5.84